Tautomeric equilibria (computed, isolated molecules, 298.15 K, ±2 kJ/mol)

| tautomer A | tautomer B | ΔH (A to B) (kJ/mol) | ΔG (A to B) (kJ/mol) |
| --- | --- | --- | --- |
| N#CCOC(=O)NCN | N#CCOC(O)=NCN | 68.9 | 72.8 |
| CC(=O)CCC(O)C(O)S(C)=O | CC(O)=CCC(O)C(O)S(C)=O | 38.4 | 41.3 |
| CC(=O)CCC(O)C(O)S(C)=O | C=C(O)CCC(O)C(O)S(C)=O | 58.1 | 59.1 |
| O=[N+]([O-])c1cc(CO)[nH]n1 | [O-][N+](O)=C1C=C(CO)N=N1 | 104.0 | 105.3 |
| O=[N+]([O-])c1cc(CO)[nH]n1 | O=[N+]([O-])C1C=C(CO)N=N1 | 124.2 | 122.4 |
| O=[N+]([O-])c1cc(CO)[nH]n1 | O=[N+]([O-])c1cc(CO)n[nH]1 | 2.1 | 2.6 |
| Cc1ccc(C2C=CC(C=O)C=C2)cc1 | Cc1ccc(C2C=CC(=CO)C=C2)cc1 | -4.7 | -2.4 |
| CCCC(=O)N(C)CC(C)C | CCC=C(O)N(C)CC(C)C | 101.4 | 102.4 |